# Calculated geometry (gas phase, Å, at the energy minimum)

26
C9H14N2O
C -3.8862 -0.5225 0.6948
C -1.7992 0.9357 0.6231
H 1.3616 1.0444 -2.3041
H -2.3722 1.7927 0.9572
C 1.6845 0.3222 -0.2795
H 0.1473 -2.0342 -0.5128
C 2.4120 -0.9397 -0.7330
H 2.2777 0.0873 1.7987
H -3.4615 -2.3098 0.1767
H 2.0036 -1.3280 -1.6666
H 1.2938 2.3042 -1.0650
H 2.3652 -1.7262 0.0210
C 2.3273 0.8394 1.0104
H -4.4575 0.1456 0.0434
C -2.4146 -0.3056 0.4463
O -4.2641 -1.8527 0.4630
C -0.4056 -1.1665 -0.1863
H 1.8195 1.7371 1.3570
N -0.5088 1.1252 0.3957
H 3.3762 1.0767 0.8298
H 3.4624 -0.7047 -0.9027
H -4.1178 -0.2464 1.7276
H 2.8535 1.6199 -1.5507
C 1.8029 1.3919 -1.3690
C 0.2118 0.0676 -0.0178
N -1.7118 -1.3537 0.0430
SMILES: CC(C)(C)c1cnc(CO)cn1

19
C8H9NO
C 1.6203 -0.2694 -0.5428
H -2.0292 -1.5636 -0.2592
H -3.6639 0.2309 -0.8416
H 1.8782 -1.0887 -2.5482
H -0.6686 0.5293 2.3578
N 0.3215 -0.5618 -0.6554
O 3.6405 -0.4388 -1.7925
H 1.7543 1.0718 2.5445
C -1.9386 -0.5771 0.1950
C -0.4797 -0.2748 0.3760
H -2.5362 1.4573 -0.2588
H 3.2543 0.5222 0.5884
C 0.0094 0.3146 1.5433
H -2.4291 -0.6100 1.1680
C -2.6101 0.4631 -0.6993
C 2.1936 0.3197 0.5785
C 1.3610 0.6165 1.6466
C 2.4486 -0.6282 -1.7261
H -2.1264 0.4870 -1.6739
SMILES: CCc1cccc(C=O)n1

29
C10H18S
H 0.8894 -1.6121 -0.8243
H 0.1819 -2.3683 1.4112
H -1.0215 -0.3537 -2.0032
H -3.0049 -0.3617 -0.6287
H 3.9715 1.3865 0.4072
C 4.0702 0.6553 -0.3849
H -2.2514 -1.8648 1.2121
C 3.3043 -0.4343 -0.4139
H -1.3613 1.3036 -1.5455
C 2.2538 -0.7679 0.5973
H 2.2456 -0.0079 1.3834
H -4.1588 1.7621 -0.1872
C 0.3705 0.4488 -0.5736
H 1.0636 0.8026 -1.3378
H -1.5400 -2.2558 -0.3490
C -3.3130 2.2160 0.3264
H -0.1495 -0.7110 1.8874
H 0.3721 1.1923 0.2290
C -1.5496 -1.5138 0.4551
C -2.0428 -0.1953 -0.1390
H -2.6915 2.7525 -0.3868
C 0.8513 -0.8830 -0.0038
C -1.0341 0.3390 -1.1547
H 2.5040 -1.7206 1.0740
H 4.8152 0.8422 -1.1450
H -3.6860 2.9211 1.0652
C -0.1431 -1.3962 1.0342
H 3.4296 -1.1432 -1.2272
S -2.3755 0.9677 1.2222
SMILES: C=CC[C@H]1CC[C@@H](SC)CC1

45
C16H23NO3S2
C -1.6345 -0.2598 -1.8966
H 0.3770 -0.9307 -1.8412
H -1.9871 -1.2912 -1.8082
C -3.6561 0.1022 -0.3067
C -2.6743 0.7184 -1.3310
H 3.2275 1.8161 2.0477
H -3.8240 -1.1900 1.3921
C 1.8052 1.5936 -0.5438
H 1.6912 -1.6024 0.6783
H -2.5808 -1.6544 0.2793
C -2.0204 -0.1020 1.6710
C 2.7243 -0.5466 -1.4065
H -4.1966 0.9263 0.1627
S 5.0095 1.3719 -0.2256
H 4.5563 0.7543 2.5216
H -2.1641 1.5554 -0.8653
O -5.6627 0.0605 -1.5740
H 5.0211 0.7187 -1.3943
C 3.0838 -1.2209 -2.3400
H -2.5136 0.7041 2.2185
C -3.0284 -0.7860 0.7623
C 2.4113 0.2310 -0.1995
H -0.3083 0.9544 1.6186
C 3.5937 0.7887 2.0097
H 2.5514 2.2453 -0.9922
C 2.6027 -0.1321 2.6828
H -1.6822 -0.8396 2.4138
O 1.3599 -0.0764 2.0102
H -1.5299 -0.0786 -2.9685
H 2.9791 -1.1624 2.6884
C -0.1062 -0.4634 0.1867
C -4.6648 -0.7064 -1.0818
H 1.4407 2.0593 0.3724
C 1.3810 -0.5507 0.6769
H 2.4004 0.1689 3.7082
H -6.2197 -0.5300 -2.0967
N -0.9033 0.4952 0.9459
H -3.2722 1.1204 -2.1506
C 3.7629 0.3212 0.5744
H 4.1666 -0.6930 0.6021
H 3.3584 -1.7993 -3.1875
O -4.6050 -1.8907 -1.2996
C -0.2163 -0.1838 -1.3129
S 0.4612 1.4514 -1.7474
H -0.5145 -1.4668 0.3465
SMILES: C#C[C@@]12CS[C@@H]3CC[C@@H](C(=O)O)CCN[C@@H]3[C@@H]1OCC[C@@H]2S

45
C16H23NO3S2
C 2.0935 0.2436 -1.3780
C 2.3052 1.4049 -2.2498
H -4.1880 0.2968 4.8152
H 1.0928 0.5538 2.8230
O -3.5868 0.5106 4.0907
C -2.0959 -0.4915 2.5373
N -1.5283 1.1068 -0.2785
H 0.5221 -0.8701 -0.4849
S 2.8502 -2.5058 -1.1508
H -3.4947 0.6810 1.3867
H 0.0551 -2.1936 -2.3729
C -3.0428 -0.6628 3.6972
C 0.2878 0.4497 2.0971
C 2.5208 2.3365 -2.9842
H -3.6635 -1.0639 1.2046
H -0.8389 0.5484 3.9144
C -1.0531 0.5918 2.8456
H -2.8208 -0.4267 -0.8418
H 2.7175 -0.4370 0.5721
O -3.3249 -1.7077 4.2252
H 2.7011 3.1729 -3.6133
S 2.3020 1.9161 0.8308
H 3.6360 -0.7794 -2.4813
H -1.4894 1.5736 2.6605
C 1.7342 -1.2524 -3.3777
H -1.9035 1.4597 -1.1440
C 2.6183 -1.0012 -2.1565
C -0.0727 1.2172 -0.3670
H 3.9075 0.5726 -0.2456
H -1.5936 -1.4565 2.4421
O -0.1328 -0.1438 -2.2940
H 0.1047 2.4450 1.3467
H -1.4019 -1.0042 -0.0183
C 0.2678 -1.3112 -2.9903
H -0.3612 -1.3673 -3.8759
C 2.8417 0.4442 -0.0545
H 0.1204 2.0999 -0.9798
C -2.9368 -0.2503 1.2796
H 1.8721 -0.4272 -4.0770
H 2.0312 -2.1779 -3.8701
C 0.5911 0.0425 -1.0942
H 0.3876 -0.5593 1.6885
C -2.1415 -0.1999 -0.0194
C 0.5406 1.5026 1.0094
H 1.5698 -2.8803 -1.0671
SMILES: C#C[C@@]12CS[C@@H]3CC[C@@H](C(=O)O)CCN[C@@H]3[C@H]1OCC[C@@H]2S